Reaction energies, computed (gas phase, 298.15 K, ±2 kJ/mol)

| reaction | type | heat of reaction (kJ/mol) | Gibbs energy of reaction (kJ/mol) | log10 K |
| --- | --- | --- | --- | --- |
| CC(=[N+]=[N-])c1ccc(F)cc1 + water, O = CC(O)c1ccc(F)cc1 + nitrogen, N#N | exchange of diazo nitrogen for water | -231 | -227 | 39.8 |
| CC(=[N+]=[N-])c1ccc(F)cc1 + chlorine, ClCl = [N-]=[N+]=C(CCl)c1ccc(F)cc1 + hydrogen chloride, Cl | chlorination of a saturated carbon | -115 | -113 | 19.7 |
| CC(C#N)=[N+]=[N-] + chlorine, ClCl = N#CC(CCl)=[N+]=[N-] + hydrogen chloride, Cl | chlorination of a saturated carbon | -109 | -105 | 18.4 |
| CC(C#N)=[N+]=[N-] + water, O = CC(O)C#N + nitrogen, N#N | exchange of diazo nitrogen for water | -236 | -229 | 40.2 |
| CC(C)(C)CC=[N+]=[N-] + water, O = CC(C)(C)CCO + nitrogen, N#N | exchange of diazo nitrogen for water | -230 | -228 | 40.0 |
| CC(C)(C)CC=[N+]=[N-] + chlorine, ClCl = CC(C)(C)C(Cl)C=[N+]=[N-] + hydrogen chloride, Cl | chlorination of a saturated carbon | -125 | -122 | 21.3 |
| CC(C)=[N+]=[N-] + water, O = 2-propanol, CC(C)O + nitrogen, N#N | exchange of diazo nitrogen for water | -252 | -246 | 43.1 |
| CC(C)=[N+]=[N-] + chlorine, ClCl = CC(CCl)=[N+]=[N-] + hydrogen chloride, Cl | chlorination of a saturated carbon | -121 | -121 | 21.1 |
| CC(C)CC=[N+]=[N-] + methane, C = propane, CCC + CCC=[N+]=[N-] | exchange of groups with methane | 22 | 13 | -2.3 |
| CC(C)CC=[N+]=[N-] + methane, C = diazomethane, C=[N+]=[N-] + CCC(C)C | exchange of groups with methane | 16 | 11 | -1.9 |
| CC(C=O)=[N+]=[N-] + hydrogen cyanide, C#N = CC(=[N+]=[N-])C(O)C#N | addition of hydrogen cyanide to the carbonyl group | -5 | 40 | -7.0 |
| CC(C=O)=[N+]=[N-] + hydrogen peroxide, OO = CC(=[N+]=[N-])C(=O)O + water, O | oxidation of the C(=O)-H group with hydrogen peroxide | -354 | -349 | 61.1 |